Computed enthalpies of homolysis (isolated molecules, 298.15 K, some bonds left out, machine-learned potential, ±0.02 eV):

CNC1CNC(NCC(=O)OC)SC1:

bond	radicals formed	enthalpy of homolysis (eV)
C-O	CNC1CNC(NC[C]=O)SC1 + methoxy radical, C[O]	4.357
N-H	CNC1CNC([N]CC(=O)OC)SC1 + hydrogen atom, [H]	4.330
C-H	[CH2]OC(=O)CNC1NCC(NC)CS1 + hydrogen atom, [H]	4.317
N-H	CNC1C[N]C(NCC(=O)OC)SC1 + hydrogen atom, [H]	4.187
C-H	CNC1[CH]NC(NCC(=O)OC)SC1 + hydrogen atom, [H]	4.106
N-H	C[N]C1CNC(NCC(=O)OC)SC1 + hydrogen atom, [H]	4.085
C-H	CNC1[CH]SC(NCC(=O)OC)NC1 + hydrogen atom, [H]	4.080
C-H	[CH2]NC1CNC(NCC(=O)OC)SC1 + hydrogen atom, [H]	4.025
C-H	CN[C]1CNC(NCC(=O)OC)SC1 + hydrogen atom, [H]	3.952
C-H	CNC1CN[C](NCC(=O)OC)SC1 + hydrogen atom, [H]	3.884
C-C	[CH2]NC1NCC(NC)CS1 + CO[C]=O	3.812
C-H	CNC1CNC(N[CH]C(=O)OC)SC1 + hydrogen atom, [H]	3.590
C-N	C[NH] + COC(=O)CNC1NC[CH]CS1	3.587
C-N	CNC1CNC([NH])SC1 + [CH2]C(=O)OC	3.551
C-N	methyl radical, [CH3] + COC(=O)CNC1NCC([NH])CS1	3.535
C-N	CNC1CN[CH]SC1 + COC(=O)C[NH]	3.391

CC(O)(C#N)C(F)(F)F:

bond	radicals formed	enthalpy of homolysis (eV)
C-F	CC(O)(C#N)[C](F)F + fluorine atom, [F]	5.496
O-H	CC([O])(C#N)C(F)(F)F + hydrogen atom, [H]	4.815
C-C	C[C](O)C(F)(F)F + [C]#N	4.696
C-H	[CH2]C(O)(C#N)C(F)(F)F + hydrogen atom, [H]	4.567
C-O	C[C](C#N)C(F)(F)F + hydroxyl radical, [OH]	3.742
C-C	methyl radical, [CH3] + N#C[C](O)C(F)(F)F	3.589
C-C	C[C](O)C#N + F[C](F)F	3.524